Electron affinities of radicals, computed (isolated molecules, 298.15 K, ±0.7 kcal/mol):

{"radical": "C=CC(=O)[CH]C(C)(C)C", "anion": "C=CC(=O)[CH-]C(C)(C)C", "electron_affinity_kcal_per_mol": 47.3}
{"radical": "[NH]CC(c1ccc(NN)cc1)C1(C(F)F)CCN1", "anion": "[NH-]CC(c1ccc(NN)cc1)C1(C(F)F)CCN1", "electron_affinity_kcal_per_mol": 32.5}
{"radical": "NCC(c1ccc([N]N)cc1)C1(C(F)F)CCN1", "anion": "NCC(c1ccc([N-]N)cc1)C1(C(F)F)CCN1", "electron_affinity_kcal_per_mol": 34.6}
{"radical": "[NH]Nc1ccc(C(CN)C2(C(F)F)CCN2)cc1", "anion": "[NH-]Nc1ccc(C(CN)C2(C(F)F)CCN2)cc1", "electron_affinity_kcal_per_mol": 19.9}
{"radical": "NCC(c1ccc(NN)cc1)C1(C(F)F)CC[N]1", "anion": "NCC(c1ccc(NN)cc1)C1(C(F)F)CC[N-]1", "electron_affinity_kcal_per_mol": 33.4}
{"radical": "[CH2]C(=O)c1ccccc1Cl", "anion": "[CH2-]C(=O)c1ccccc1Cl", "electron_affinity_kcal_per_mol": 49.2}